## Effects of one substituent, calculated (gas phase)

### Length of the C-N bond

substituent	molecule	length of the C-N bond (Å)
trifluoromethyl	O=S(=O)(NCC(F)(F)F)c1cccc(Cl)c1	1.438
acetoxy	CC(=O)OCNS(=O)(=O)c1cccc(Cl)c1	1.429
hydroxy	O=S(=O)(NCO)c1cccc(Cl)c1	1.455
acetyl	CC(=O)CNS(=O)(=O)c1cccc(Cl)c1	1.451
ethyl	CCCNS(=O)(=O)c1cccc(Cl)c1	1.463
hydroxymethyl	O=S(=O)(NCCO)c1cccc(Cl)c1	1.459
nitro	O=[N+]([O-])CNS(=O)(=O)c1cccc(Cl)c1	1.415
mercapto	O=S(=O)(NCS)c1cccc(Cl)c1	1.456

### Length of the C-S bond

substituent	molecule	length of the C-S bond (Å)
fluoro	NCNS(=O)(=O)CF	1.786
dimethylamino	CN(C)CS(=O)(=O)NCN	1.795
ethyl	CCCS(=O)(=O)NCN	1.769
vinyl	C=CCS(=O)(=O)NCN	1.780
carboxy	NCNS(=O)(=O)CC(=O)O	1.772
aminomethyl	NCCS(=O)(=O)NCN	1.771
cyclopropyl	NCNS(=O)(=O)CC1CC1	1.777
isopropyl	CC(C)CS(=O)(=O)NCN	1.774

### Length of the N-S bond

substituent	molecule	length of the N-S bond (Å)
nitro	CC(C)CS(=O)(=O)NC[N+](=O)[O-]	1.649
benzyl	CC(C)CS(=O)(=O)NCCc1ccccc1	1.640
H	CNS(=O)(=O)CC(C)C	1.643
methoxy	COCNS(=O)(=O)CC(C)C	1.640
fluoro	CC(C)CS(=O)(=O)NCF	1.647
hydroxy	CC(C)CS(=O)(=O)NCO	1.644
tert-butyl	CC(C)CS(=O)(=O)NCC(C)(C)C	1.638
bromo	CC(C)CS(=O)(=O)NCBr	1.649